Reaction thermochemistry, computed (gas phase, 298.15 K, ±2 kJ/mol):

{"reaction": "C=C(C)N1CC1F + Cl (hydrogen chloride) -> CC(C)(Cl)N1CC1F", "type": "addition of hydrogen chloride to the C=C bond", "delta_h_kj_per_mol": -75, "delta_g_kj_per_mol": -29}
{"reaction": "C=C(C)N1CC1F + BrBr (bromine) -> CC(Br)(CBr)N1CC1F", "type": "addition of bromine to the C=C bond", "delta_h_kj_per_mol": -113, "delta_g_kj_per_mol": -64}
{"reaction": "C=C(C)N1CC1F + O (water) -> CC(CO)N1CC1F", "type": "addition of water to the C=C bond", "delta_h_kj_per_mol": -25, "delta_g_kj_per_mol": 22}
{"reaction": "C=C(C)N1CC1F + C (methane) -> C=CN1CC1F + CC (ethane)", "type": "exchange of groups with methane", "delta_h_kj_per_mol": 31, "delta_g_kj_per_mol": 28}
{"reaction": "C=C(C)N1CC1F + Cl (hydrogen chloride) -> CC(CCl)N1CC1F", "type": "addition of hydrogen chloride to the C=C bond", "delta_h_kj_per_mol": -45, "delta_g_kj_per_mol": -1}
{"reaction": "C=C(C)N1CC1F + ClCl (chlorine) -> C=C(C)N1C(F)C1Cl + Cl (hydrogen chloride)", "type": "chlorination of a saturated carbon", "delta_h_kj_per_mol": -111, "delta_g_kj_per_mol": -110}
{"reaction": "C=C(C)N1CC1F + ClCl (chlorine) -> C=C(C)N1CC1(F)Cl + Cl (hydrogen chloride)", "type": "chlorination of a saturated carbon", "delta_h_kj_per_mol": -117, "delta_g_kj_per_mol": -113}
{"reaction": "C=C(C)N1CC1F + Br (hydrogen bromide) -> CC(CBr)N1CC1F", "type": "addition of hydrogen bromide to the C=C bond", "delta_h_kj_per_mol": -54, "delta_g_kj_per_mol": -10}
{"reaction": "C=CC1CN1[N+](=O)[O-] + Cl (hydrogen chloride) -> O=[N+]([O-])N1CC1CCCl", "type": "addition of hydrogen chloride to the C=C bond", "delta_h_kj_per_mol": -63, "delta_g_kj_per_mol": -19}
{"reaction": "C=CC1CN1[N+](=O)[O-] + C (methane) -> C=C (ethylene) + CC1CN1[N+](=O)[O-]", "type": "exchange of groups with methane", "delta_h_kj_per_mol": 17, "delta_g_kj_per_mol": 14}
{"reaction": "C=CC1CN1[N+](=O)[O-] + Cl (hydrogen chloride) -> CC(Cl)C1CN1[N+](=O)[O-]", "type": "addition of hydrogen chloride to the C=C bond", "delta_h_kj_per_mol": -72, "delta_g_kj_per_mol": -28}
{"reaction": "C=CC1CN1[N+](=O)[O-] + O (water) -> O=[N+]([O-])N1CC1CCO", "type": "addition of water to the C=C bond", "delta_h_kj_per_mol": -42, "delta_g_kj_per_mol": 4}
{"reaction": "C=CC1CN1[N+](=O)[O-] + [H][H] (hydrogen) -> CCC1CN1[N+](=O)[O-]", "type": "hydrogenation of the C=C bond", "delta_h_kj_per_mol": -130, "delta_g_kj_per_mol": -94}
{"reaction": "C=CC1CN1[N+](=O)[O-] + Br (hydrogen bromide) -> O=[N+]([O-])N1CC1CCBr", "type": "addition of hydrogen bromide to the C=C bond", "delta_h_kj_per_mol": -74, "delta_g_kj_per_mol": -28}
{"reaction": "C=CC1CN1[N+](=O)[O-] + ClCl (chlorine) -> C=CC1C(Cl)N1[N+](=O)[O-] + Cl (hydrogen chloride)", "type": "chlorination of a saturated carbon", "delta_h_kj_per_mol": -106, "delta_g_kj_per_mol": -103}
{"reaction": "C=CC1CN1[N+](=O)[O-] + Br (hydrogen bromide) -> CC(Br)C1CN1[N+](=O)[O-]", "type": "addition of hydrogen bromide to the C=C bond", "delta_h_kj_per_mol": -81, "delta_g_kj_per_mol": -36}
{"reaction": "C=CCC1CN1C(=C)C + C (methane) -> C=C(C)N1CC1C + C=CC (propene)", "type": "exchange of groups with methane", "delta_h_kj_per_mol": 12, "delta_g_kj_per_mol": 4}
{"reaction": "C=CCC1CN1C(=C)C + BrBr (bromine) -> C=CCC1CN1C(C)(Br)CBr", "type": "addition of bromine to the C=C bond", "delta_h_kj_per_mol": -119, "delta_g_kj_per_mol": -69}
{"reaction": "C=CCC1CN1C(=C)C + ClCl (chlorine) -> C=CC(Cl)C1CN1C(=C)C + Cl (hydrogen chloride)", "type": "chlorination of a saturated carbon", "delta_h_kj_per_mol": -123, "delta_g_kj_per_mol": -120}
{"reaction": "C=CCC1CN1C(=C)C + C=CC=C (1,3-butadiene) -> C=CCC1CN1C1(C)CC=CCC1", "type": "Diels-Alder reaction with 1,3-butadiene", "delta_h_kj_per_mol": -147, "delta_g_kj_per_mol": -81}
{"reaction": "C=CCC1CN1C(=C)C + [H][H] (hydrogen) -> C=C(C)N1CC1CCC", "type": "hydrogenation of the C=C bond", "delta_h_kj_per_mol": -127, "delta_g_kj_per_mol": -91}
{"reaction": "C=CCC1CN1C(=C)C + Cl (hydrogen chloride) -> C=C(C)N1CC1CC(C)Cl", "type": "addition of hydrogen chloride to the C=C bond", "delta_h_kj_per_mol": -79, "delta_g_kj_per_mol": -33}
{"reaction": "C=CCC1CN1C(=C)C + O (water) -> C=CCC1CN1C(C)CO", "type": "addition of water to the C=C bond", "delta_h_kj_per_mol": -28, "delta_g_kj_per_mol": 20}
{"reaction": "C=CCC1CN1C(=C)C + Br (hydrogen bromide) -> C=CCC1CN1C(C)(C)Br", "type": "addition of hydrogen bromide to the C=C bond", "delta_h_kj_per_mol": -86, "delta_g_kj_per_mol": -39}
{"reaction": "C=CCC1CN1C1CC1 + O (water) -> CC(O)CC1CN1C1CC1", "type": "addition of water to the C=C bond", "delta_h_kj_per_mol": -63, "delta_g_kj_per_mol": -13}
{"reaction": "C=CCC1CN1C1CC1 + [H][H] (hydrogen) -> C=CCC1CN1CCC", "type": "opening of the three-membered ring with hydrogen", "delta_h_kj_per_mol": -154, "delta_g_kj_per_mol": -121}
{"reaction": "C=CCC1CN1C1CC1 + BrBr (bromine) -> BrCC(Br)CC1CN1C1CC1", "type": "addition of bromine to the C=C bond", "delta_h_kj_per_mol": -124, "delta_g_kj_per_mol": -73}
{"reaction": "C=CCC1CN1C1CC1 + Cl (hydrogen chloride) -> ClCCCC1CN1C1CC1", "type": "addition of hydrogen chloride to the C=C bond", "delta_h_kj_per_mol": -64, "delta_g_kj_per_mol": -18}
{"reaction": "C=CCC1CN1C1CC1 + ClCl (chlorine) -> C=CCC1(Cl)CN1C1CC1 + Cl (hydrogen chloride)", "type": "chlorination of a saturated carbon", "delta_h_kj_per_mol": -125, "delta_g_kj_per_mol": -123}
{"reaction": "C=CCC1CN1C1CC1 + [H][H] (hydrogen) -> CCCC1CN1C1CC1", "type": "hydrogenation of the C=C bond", "delta_h_kj_per_mol": -127, "delta_g_kj_per_mol": -91}
{"reaction": "C=CCC1CN1C1CC1 + Br (hydrogen bromide) -> BrCCCC1CN1C1CC1", "type": "addition of hydrogen bromide to the C=C bond", "delta_h_kj_per_mol": -74, "delta_g_kj_per_mol": -26}
{"reaction": "C=CCC1CN1C1CC1 + [H][H] (hydrogen) -> C=CCC1CN1C(C)C", "type": "opening of the three-membered ring with hydrogen", "delta_h_kj_per_mol": -170, "delta_g_kj_per_mol": -135}